# Calculated bond lengths and angles of CC(=O)C[C@H]1O[C@@H]1CF (gas phase, atoms numbered as in the SMILES, hydrogens last)

| bond | length (Å) |
| --- | --- |
| C1-C2 | 1.505 |
| C2=O3 | 1.211 |
| C2-C4 | 1.515 |
| C4-C5 | 1.498 |
| C5-O6 | 1.430 |
| O6-C7 | 1.433 |
| C7-C8 | 1.489 |
| C8-F9 | 1.386 |
| C7-C5 | 1.458 |

| angle | value (degrees) |
| --- | --- |
| C1-C2-O3 | 122.3 |
| C1-C2-C4 | 116.4 |
| O3-C2-C4 | 121.3 |
| C2-C4-C5 | 112.3 |
| C4-C5-O6 | 116.1 |
| C4-C5-C7 | 120.9 |
| O6-C5-C7 | 59.5 |
| C5-O6-C7 | 61.2 |
| O6-C7-C8 | 116.6 |
| O6-C7-C5 | 59.3 |
| C8-C7-C5 | 120.3 |
| C7-C8-F9 | 109.9 |